Calculated vibrations (gas phase, harmonic)

O=Cc1c[nH]nc1CN(/C=C/c1csnn1)c1ccccc1, C15H13N5OS:

Harmonic vibrations (cm^-1): 8, 30, 36, 38, 51, 64, 98, 114, 122, 152, 190, 217, 261, 270, 274, 285, 329, 349, 384, 417, 444, 487, 516, 524, 547, 560, 582, 612, 626, 662, 687, 695, 706, 725, 732, 751, 768, 796, 809, 818, 838, 839, 850, 898, 907, 951, 979, 984, 992, 997, 1003, 1014, 1018, 1041, 1063, 1080, 1111, 1140, 1154, 1174, 1207, 1223, 1245, 1249, 1299, 1307, 1314, 1335, 1350, 1358, 1367, 1383, 1408, 1418, 1445, 1491, 1495, 1498, 1521, 1531, 1547, 1592, 1633, 1650, 1691, 1740, 2939, 3066, 3108, 3182, 3189, 3198, 3201, 3206, 3212, 3220, 3259, 3262, 3677
Zero-point energy: 165.5 kcal/mol
Entropy at 298.15 K (vibrations below 60 cm^-1 counted as 60): 597.4 J/(mol K)
Rotational constants (GHz): 0.273, 0.181, 0.123

C=CN(C[C@H]1CCC[C@H](C#N)[C@H]1OCC)[C@H](O)[C@H]1SCC[C@@H]1C=O, C18H28N2O3S:

Harmonic vibrations (cm^-1): 14, 19, 23, 40, 58, 59, 73, 75, 86, 102, 114, 129, 145, 148, 160, 180, 202, 208, 244, 248, 254, 266, 288, 311, 331, 349, 367, 378, 388, 420, 438, 449, 466, 475, 494, 500, 528, 574, 612, 644, 653, 680, 699, 704, 727, 794, 795, 806, 813, 832, 836, 873, 881, 889, 895, 925, 931, 938, 966, 984, 987, 988, 991, 1000, 1045, 1054, 1056, 1066, 1083, 1096, 1102, 1123, 1124, 1137, 1145, 1154, 1165, 1172, 1187, 1200, 1206, 1222, 1243, 1269, 1278, 1290, 1292, 1303, 1306, 1315, 1318, 1330, 1336, 1339, 1351, 1361, 1362, 1374, 1380, 1389, 1395, 1397, 1401, 1412, 1418, 1419, 1426, 1439, 1446, 1474, 1488, 1488, 1496, 1497, 1499, 1503, 1506, 1520, 1522, 1678, 1774, 2286, 2926, 2999, 3008, 3014, 3014, 3025, 3032, 3039, 3042, 3046, 3053, 3064, 3067, 3072, 3088, 3092, 3096, 3100, 3101, 3104, 3105, 3119, 3126, 3133, 3174, 3189, 3266, 3720
Zero-point energy: 280.1 kcal/mol
Entropy at 298.15 K (vibrations below 60 cm^-1 counted as 60): 712.0 J/(mol K)
Rotational constants (GHz): 0.396, 0.111, 0.109

C=CN(C[C@H]1CCC[C@H](C#N)[C@H]1OCC)[C@@H](O)[C@H]1SCC[C@@H]1C=O, C18H28N2O3S:

Harmonic vibrations (cm^-1): 12, 31, 46, 51, 62, 68, 81, 91, 95, 117, 127, 129, 142, 163, 169, 176, 198, 204, 218, 230, 256, 264, 292, 299, 313, 346, 351, 367, 397, 403, 425, 452, 481, 486, 502, 517, 555, 586, 600, 607, 626, 684, 688, 697, 732, 789, 805, 808, 819, 826, 846, 861, 876, 888, 896, 912, 950, 969, 973, 978, 984, 995, 1004, 1017, 1026, 1029, 1058, 1067, 1083, 1091, 1102, 1113, 1127, 1143, 1152, 1157, 1168, 1177, 1182, 1189, 1210, 1220, 1228, 1240, 1276, 1284, 1285, 1298, 1301, 1311, 1325, 1327, 1331, 1339, 1353, 1359, 1374, 1380, 1386, 1392, 1399, 1401, 1403, 1411, 1417, 1418, 1427, 1447, 1464, 1476, 1483, 1485, 1491, 1494, 1502, 1502, 1506, 1509, 1534, 1675, 1780, 2286, 2921, 2985, 3024, 3024, 3026, 3032, 3034, 3039, 3042, 3045, 3049, 3051, 3065, 3070, 3075, 3079, 3084, 3089, 3104, 3117, 3125, 3126, 3132, 3143, 3164, 3171, 3261, 3792
Zero-point energy: 280.2 kcal/mol
Entropy at 298.15 K (vibrations below 60 cm^-1 counted as 60): 705.4 J/(mol K)
Rotational constants (GHz): 0.336, 0.162, 0.137

C[C@H](C[Si](C)(C)C)c1cnc(CCn2nnc(Br)n2)n1C, C13H23BrN6Si:

Harmonic vibrations (cm^-1): 1, 29, 35, 46, 53, 62, 75, 95, 109, 131, 139, 148, 158, 168, 180, 197, 202, 210, 219, 222, 229, 245, 262, 273, 299, 308, 319, 354, 381, 406, 446, 479, 508, 607, 615, 660, 679, 683, 685, 697, 700, 705, 712, 718, 728, 729, 754, 777, 820, 844, 865, 876, 880, 924, 943, 960, 998, 1012, 1031, 1061, 1062, 1067, 1101, 1148, 1153, 1170, 1191, 1195, 1217, 1226, 1262, 1277, 1286, 1287, 1289, 1294, 1312, 1344, 1346, 1370, 1376, 1392, 1410, 1410, 1425, 1443, 1448, 1453, 1457, 1460, 1461, 1470, 1472, 1477, 1481, 1499, 1500, 1502, 1513, 1517, 1523, 1540, 1601, 3008, 3018, 3024, 3026, 3028, 3036, 3052, 3055, 3060, 3079, 3099, 3106, 3106, 3109, 3109, 3111, 3115, 3116, 3120, 3126, 3158, 3197, 3244
Zero-point energy: 226.1 kcal/mol
Entropy at 298.15 K (vibrations below 60 cm^-1 counted as 60): 694.3 J/(mol K)
Rotational constants (GHz): 0.294, 0.173, 0.134

O/C=C/c1cccc(OC(F)(F)F)c1, C9H7F3O2:

Harmonic vibrations (cm^-1): 14, 47, 83, 100, 140, 168, 223, 255, 292, 352, 385, 434, 447, 453, 472, 532, 600, 627, 639, 647, 697, 723, 786, 806, 829, 888, 896, 898, 961, 988, 998, 1016, 1123, 1132, 1184, 1198, 1211, 1241, 1255, 1298, 1302, 1331, 1342, 1355, 1408, 1485, 1531, 1630, 1663, 1711, 3144, 3191, 3197, 3206, 3218, 3244, 3819
Zero-point energy: 92.7 kcal/mol
Entropy at 298.15 K (vibrations below 60 cm^-1 counted as 60): 462.6 J/(mol K)
Rotational constants (GHz): 1.999, 0.277, 0.255